Computed isomers (isolated molecules, 298.15 K):

C9H9F2NO (±0.02 eV):

isomer: enthalpy above the lowest of these (eV)
- O=N[C@H](CF)Cc1ccc(F)cc1: 3.071
- N=C(Cc1ccc(F)cc1)OCF: 0.908
- O=CN(CF)Cc1ccc(F)cc1: 0.602
- CC(=O)Cc1ncccc1C(F)F: 0.594
- CC(=O)Nc1cccc(C(F)F)c1: 0.003
- CC(=O)Nc1ccc(C(F)F)cc1: 0.000

C8H14N2 (±0.009 eV):

- CN(C)[C@H]1CC[C@@H](C#N)C1: 0.004
- CN(C)[C@H]1CC[C@H](C#N)C1: 0.000

C8H14BN5O2 (±0.011 eV):

- OB(O)/C(=N\c1nn[nH]n1)C1CCCCC1: 0.168
- OB(O)/C(=N/c1nn[nH]n1)C1CCCCC1: 0.000

C4H6BClO3 (±0.008 eV):

- O=C(/C=C/B(O)O)CCl: 0.106
- O=C(/C=C\B(O)O)CCl: 0.000

C14H23F3OS (±0.013 eV):

- CSCCO[C@]1(C)C[C@H]2CCC[C@H]2C[C@H]1C(F)(F)F: 0.110
- CSCCO[C@]1(C)C[C@H]2CCC[C@H]2C[C@@H]1C(F)(F)F: 0.082
- CSCCO[C@]1(C)C[C@H]2CCC[C@@H]2C[C@H]1C(F)(F)F: 0.038
- CSCCO[C@]1(C)C[C@H]2CCC[C@@H]2C[C@@H]1C(F)(F)F: 0.000

C10H14N4O4 (±0.012 eV):

- C#C[C@H]1N[C@](/C=N\O)([N+](=O)[O-])CC[C@@H]1NC(C)=O: 0.121
- C#C[C@H]1N[C@](/C=N/O)([N+](=O)[O-])CC[C@@H]1NC(C)=O: 0.110
- C#C[C@H]1N[C@@](/C=N/O)([N+](=O)[O-])CC[C@H]1NC(C)=O: 0.063
- C#C[C@H]1N[C@](/C=N/O)([N+](=O)[O-])CC[C@H]1NC(C)=O: 0.000

C12H11F3O3 (±0.012 eV):

- C=C(CO/C=C\OC(F)(F)F)Oc1ccccc1: 0.031
- C=C(CO/C=C/OC(F)(F)F)Oc1ccccc1: 0.000

C9H13NO2P2 (±0.03 eV):

- CP(C)C[P@H]c1ccc([N+](=O)[O-])cc1: 0.255
- CP(C)[P@H]Cc1ccc([N+](=O)[O-])cc1: 0.000